Reaction thermochemistry (computed, isolated molecules, 298.15 K, ±3 kJ/mol):

{"reaction": "CS(=O)(=O)N1CCC(N)C(Cl)C1 + Cl → CS(=O)(=O)N1CCC(N)CC1 + ClCl", "reaction_enthalpy_kj_per_mol": 121.3, "gibbs_energy_of_reaction_kj_per_mol": 118.5}
{"reaction": "NC1CCN(S(=O)(=O)CCl)CC1 + Cl → CS(=O)(=O)N1CCC(N)CC1 + ClCl", "reaction_enthalpy_kj_per_mol": 97.2, "gibbs_energy_of_reaction_kj_per_mol": 95.1}
{"reaction": "CS(=O)(=O)C(CCC(N)=O)C(=O)O → CS(=O)(=O)C(CCC#N)C(=O)O + O", "reaction_enthalpy_kj_per_mol": 84.0, "gibbs_energy_of_reaction_kj_per_mol": 35.9}
{"reaction": "N#CCCC(C(=O)O)S(=O)(=O)CCl + Cl → CS(=O)(=O)C(CCC#N)C(=O)O + ClCl", "reaction_enthalpy_kj_per_mol": 87.1, "gibbs_energy_of_reaction_kj_per_mol": 83.6}
{"reaction": "CS(=O)(=O)C(CC(Cl)C#N)C(=O)O + Cl → CS(=O)(=O)C(CCC#N)C(=O)O + ClCl", "reaction_enthalpy_kj_per_mol": 95.3, "gibbs_energy_of_reaction_kj_per_mol": 91.6}
{"reaction": "CCCC#N + CS(=O)(=O)CC(=O)O → CS(=O)(=O)C(CCC#N)C(=O)O + C", "reaction_enthalpy_kj_per_mol": -14.4, "gibbs_energy_of_reaction_kj_per_mol": -2.2}
{"reaction": "CC(C(=O)O)S(C)(=O)=O + CCC#N → CS(=O)(=O)C(CCC#N)C(=O)O + C", "reaction_enthalpy_kj_per_mol": -6.8, "gibbs_energy_of_reaction_kj_per_mol": 4.4}
{"reaction": "COC(=O)C(CCC#N)S(C)(=O)=O + O → CS(=O)(=O)C(CCC#N)C(=O)O + CO", "reaction_enthalpy_kj_per_mol": 24.8, "gibbs_energy_of_reaction_kj_per_mol": 19.1}
{"reaction": "CNC(=O)C(CCC#N)S(C)(=O)=O + O → CS(=O)(=O)C(CCC#N)C(=O)O + CN", "reaction_enthalpy_kj_per_mol": 44.8, "gibbs_energy_of_reaction_kj_per_mol": 41.2}
{"reaction": "CS(=O)(=O)CCCC#N + O=C=O → CS(=O)(=O)C(CCC#N)C(=O)O", "reaction_enthalpy_kj_per_mol": 41.6, "gibbs_energy_of_reaction_kj_per_mol": 87.8}